Calculated positions (Å), a relaxed molecule. Atoms in the order of the SMILES, hydrogens last

N#CC/C(=C/O)C1CC1

N1: at (-0.971, -2.190, -2.631)
C2: at (-0.598, -2.059, -1.545)
C3: at (-0.131, -1.853, -0.169)
C4: at (0.521, -0.506, -0.007)
C5: at (1.792, -0.432, 0.405)
O6: at (2.508, 0.707, 0.559)
C7: at (-0.275, 0.697, -0.366)
C8: at (-0.375, 1.869, 0.587)
C9: at (-1.559, 0.973, 0.366)
H10: at (-1.000, -1.948, 0.485)
H11: at (0.562, -2.654, 0.085)
H12: at (2.370, -1.308, 0.660)
H13: at (1.943, 1.447, 0.311)
H14: at (-0.293, 0.946, -1.420)
H15: at (0.126, 1.784, 1.541)
H16: at (-0.407, 2.863, 0.168)
H17: at (-1.824, 0.306, 1.174)
H18: at (-2.390, 1.358, -0.204)

Double bond: C4=C5
Triple bond: N1#C2

Angles: N1–C2–C3 178°, C2–C3–C4 111°, C3–C4–C5 120°, C3–C4–C7 118°, C5–C4–C7 123°, C4–C5–O6 126°, C4–C7–C8 121°, C4–C7–C9 119°, C8–C7–C9 60°, C7–C8–C9 60°, C7–C9–C8 61°